Geometry (computed, isolated molecules, Å, at the energy minimum)

O=C(C[C@@H]1CSCN1/C=N\O)c1cccnc1, C11H13N3O2S

30
O=C(C[C@@H]1CSCN1/C=N\O)c1cccnc1
O -1.90 0.62 0.53
C -1.16 0.02 -0.22
C 0.34 0.06 -0.05
C 0.78 0.89 1.15
C 0.44 2.39 0.96
S 1.82 3.34 1.64
C 2.90 2.01 1.03
N 2.24 0.77 1.36
C 2.67 0.17 2.53
N 2.30 -0.93 3.07
O 1.31 -1.58 2.30
C -1.72 -0.79 -1.34
C -3.11 -0.82 -1.52
C -3.62 -1.57 -2.56
C -2.74 -2.27 -3.38
N -1.42 -2.26 -3.22
C -0.93 -1.52 -2.22
H 0.80 0.46 -0.97
H 0.71 -0.96 0.07
H 0.27 0.52 2.04
H -0.47 2.65 1.48
H 0.33 2.63 -0.09
H 3.00 2.11 -0.05
H 3.89 2.06 1.48
H 3.48 0.67 3.06
H 1.17 -2.38 2.81
H -3.74 -0.26 -0.85
H -4.69 -1.63 -2.74
H -3.11 -2.87 -4.20
H 0.15 -1.53 -2.11

Rotational constants (GHz): 0.825, 0.211, 0.190

O=C(C[C@@H]1Cc2[nH]cnc21)c1ncn[nH]1, C9H9N5O

24
O=C(C[C@@H]1Cc2[nH]cnc21)c1ncn[nH]1
O -1.76 -1.12 -1.05
C -1.06 -1.24 -0.07
C -0.26 -0.12 0.53
C -0.45 1.19 -0.20
C 0.20 1.26 -1.65
C 1.06 2.37 -1.07
N 1.96 3.40 -1.04
C 1.89 3.89 0.24
N 1.01 3.27 1.01
C 0.51 2.32 0.15
C -0.96 -2.57 0.57
N -0.25 -2.91 1.64
C -0.54 -4.23 1.77
N -1.38 -4.71 0.86
N -1.63 -3.63 0.11
H -0.54 -0.04 1.59
H 0.79 -0.42 0.54
H -1.50 1.47 -0.22
H -0.50 1.55 -2.43
H 0.73 0.35 -1.95
H 2.57 3.74 -1.76
H 2.51 4.71 0.56
H -0.14 -4.85 2.55
H -2.25 -3.67 -0.68

Rotational constants (GHz): 2.040, 0.255, 0.238